Distorted molecules, calculated positions (Å) and forces (eV/Å, ±0.009). Atoms in the order of the SMILES, hydrogens last

[O-]/[O+]=C\c1ccc(F)cc1

Energy above the relaxed shape: 0.437 eV

atom x y z Fx Fy Fz
O1 -1.555 -2.795 -0.769 -0.423 -0.302 -0.304
O2 -0.257 -3.065 -0.451 -1.165 -0.617 -0.187
C3 0.440 -2.099 -0.107 3.253 1.794 0.850
C4 0.214 -0.646 -0.062 -2.605 -1.914 0.128
C5 1.228 0.127 0.445 2.183 -0.157 -0.268
C6 1.113 1.499 0.529 -0.586 0.615 0.113
C7 -0.103 2.066 0.214 -2.359 -0.984 -1.310
F8 -0.300 3.383 0.302 0.418 0.100 0.154
C9 -1.230 1.311 -0.296 3.060 -1.448 1.768
C10 -1.083 -0.096 -0.339 1.140 1.846 -0.604
H11 1.475 -2.422 0.185 -1.019 0.182 -0.332
H12 2.226 -0.338 0.638 -1.030 0.404 -0.016
H13 1.896 2.167 0.823 0.405 -0.042 0.240
H14 -2.153 1.771 -0.456 -1.128 0.743 -0.396
H15 -1.854 -0.725 -0.732 -0.147 -0.222 0.164

Cc1ccc(/C=C/C=C/C=C\CO)cc1

Energy above the relaxed shape: 0.288 eV

atom x y z Fx Fy Fz
C1 5.316 -2.226 2.162 0.009 -0.020 -0.011
C2 3.913 -1.940 1.712 -0.007 -0.043 0.007
C3 2.913 -2.904 1.829 -0.035 0.007 -0.005
C4 1.609 -2.631 1.435 0.093 0.004 0.013
C5 1.257 -1.386 0.906 -0.050 -0.155 0.051
C6 -0.128 -1.156 0.503 0.190 2.077 -0.739
C7 -0.584 0.037 -0.055 -3.565 -5.740 1.363
C8 -2.022 0.104 -0.412 1.242 0.708 0.023
C9 -2.546 1.216 -0.967 -0.192 -0.032 -0.037
C10 -3.942 1.319 -1.339 0.000 0.041 -0.014
C11 -4.554 2.383 -1.891 -0.029 -0.025 0.009
C12 -3.913 3.681 -2.257 0.003 0.005 0.011
O13 -4.023 3.942 -3.654 -0.005 0.015 -0.004
C14 2.263 -0.420 0.787 0.061 -0.047 0.032
C15 3.563 -0.697 1.183 -0.042 0.045 -0.020
H16 6.020 -1.522 1.722 0.007 0.000 -0.001
H17 5.401 -2.147 3.247 0.001 0.000 0.007
H18 5.620 -3.234 1.881 -0.005 0.020 0.010
H19 3.155 -3.879 2.231 0.011 -0.004 0.002
H20 0.850 -3.395 1.533 -0.017 -0.017 0.005
H21 -0.804 -1.990 0.666 -0.115 0.213 -0.110
H22 0.003 0.825 -0.222 2.209 2.953 -0.627
H23 -2.669 -0.749 -0.228 0.234 -0.028 0.065
H24 -1.893 2.062 -1.145 -0.009 0.002 0.001
H25 -4.541 0.436 -1.143 -0.002 0.002 -0.006
H26 -5.609 2.306 -2.126 0.012 0.005 -0.005
H27 -2.870 3.720 -1.940 -0.008 -0.004 0.001
H28 -4.435 4.506 -1.773 0.008 0.001 -0.006
H29 -3.659 3.185 -4.117 -0.001 -0.012 -0.001
H30 2.035 0.555 0.381 0.002 0.028 -0.009
H31 4.324 0.066 1.079 0.002 0.003 -0.004